Isomers (computed, isolated molecules, 298.15 K)

C9H16O2S (±0.5 kcal/mol)

| isomer | ΔH relative to the lowest isomer listed (kcal/mol) |
| --- | --- |
| CC(=O)CC(=O)SCC(C)(C)C | 0.0 |
| C=C(/C=C/C(C)(C)C)S(C)(=O)=O | 35.6 |

C13H18FNO3S (±0.8 kcal/mol)

| isomer | ΔH relative to the lowest isomer listed (kcal/mol) |
| --- | --- |
| CS(=O)(=O)[C@@]1(F)CCN[C@@H]([C@@H](O)c2ccccc2)C1 | 0.0 |
| CO[C@@H]1CC[C@@H](F)[C@H](NS(=O)(=O)c2ccccc2)C1 | 3.4 |
| O=C([C@@H]1CCCCCSC1)[C@@H]1C[C@]2(F)[C@H]1[C@H]2[N+](=O)[O-] | 107.6 |

C4H5BrO2 (±0.17 kcal/mol)

| isomer | ΔH relative to the lowest isomer listed (kcal/mol) |
| --- | --- |
| O=C(/C=C\O)CBr | 0.0 |
| O=C(/C=C/O)CBr | 7.5 |